Computed bond lengths and angles (gas phase, atoms numbered as in the SMILES, hydrogens last):

N[C@@H](CO)CC=O

bond: length (Å)
- N1-C2: 1.461
- C2-C3: 1.520
- C3-O4: 1.407
- C2-C5: 1.521
- C5-C6: 1.503
- C6=O7: 1.208
- N1-H8: 1.014
- N1-H9: 1.011
- C2-H10: 1.091
- C3-H11: 1.099
- C3-H12: 1.090
- O4-H13: 0.965
- C5-H14: 1.096
- C5-H15: 1.096
- C6-H16: 1.104

angle: value (degrees)
- N1-C2-C3: 107.3
- N1-C2-C5: 114.7
- C3-C2-C5: 111.0
- C2-C3-O4: 110.9
- C2-C5-C6: 114.0
- C5-C6-O7: 124.3

C=C/C=C(\C(=O)O)C(=O)c1ccncc1

bond: length (Å)
- C1=C2: 1.341
- C2-C3: 1.447
- C3=C4: 1.355
- C4-C5: 1.507
- C5=O6: 1.203
- C5-O7: 1.331
- C4-C8: 1.481
- C8=O9: 1.227
- C8-C10: 1.494
- C10:C11: 1.392
- C11:C12: 1.388
- C12:N13: 1.337
- N13:C14: 1.334
- C14:C15: 1.391
- C15:C10: 1.392
- C1-H16: 1.082
- C1-H17: 1.080
- C2-H18: 1.078
- C3-H19: 1.085
- O7-H20: 0.979
- C11-H21: 1.080
- C12-H22: 1.082
- C14-H23: 1.082
- C15-H24: 1.080

angle: value (degrees)
- C1-C2-C3: 119.9
- C2-C3-C4: 128.2
- C3-C4-C5: 121.5
- C3-C4-C8: 118.7
- C5-C4-C8: 119.6
- C4-C5-O6: 122.2
- C4-C5-O7: 116.2
- O6-C5-O7: 121.6
- C4-C8-O9: 121.3
- C4-C8-C10: 120.2
- O9-C8-C10: 118.5
- C8-C10-C11: 118.7
- C8-C10-C15: 122.9
- C11-C10-C15: 118.4